Conformers, computed (isolated molecules, atoms numbered as in the SMILES, hydrogens last, machine-learned potential, ±0.1 kcal/mol)

CC(=O)NC(=S)Cc1cccs1

| conformer | shape | ΔE (kcal/mol) |
| --- | --- | --- |
| 1 | C1-C2-N4-C5 -178°; C2-N4-C5-S6 -171°; N4-C5-C7-C8 73°; C5-C7-C8-C9 -116° | 0.00 |
| 2 | C1-C2-N4-C5 179°; C2-N4-C5-S6 -169°; N4-C5-C7-C8 79°; C5-C7-C8-C9 80° | 0.52 |
| 3 | C1-C2-N4-C5 -177°; C2-N4-C5-S6 171°; N4-C5-C7-C8 -82°; C5-C7-C8-C9 -91° | 0.53 |
| 4 | C1-C2-N4-C5 0°; C2-N4-C5-S6 1°; N4-C5-C7-C8 35°; C5-C7-C8-C9 -103° | 0.86 |
| 5 | C1-C2-N4-C5 2°; C2-N4-C5-S6 1°; N4-C5-C7-C8 -44°; C5-C7-C8-C9 -76° | 1.57 |

CC(=O)NCC(=S)C(F)(F)F

| conformer | shape | ΔE (kcal/mol) |
| --- | --- | --- |
| 1 | C1-C2-N4-C5 179°; C2-N4-C5-C6 -177°; N4-C5-C6-S7 -3°; C5-C6-C8-F9 -65° | 0.00 |
| 2 | C1-C2-N4-C5 -168°; C2-N4-C5-C6 85°; N4-C5-C6-S7 1°; C5-C6-C8-F9 180° | 0.05 |
| 3 | C1-C2-N4-C5 -172°; C2-N4-C5-C6 83°; N4-C5-C6-S7 2°; C5-C6-C8-F9 59° | 0.14 |
| 4 | C1-C2-N4-C5 -177°; C2-N4-C5-C6 72°; N4-C5-C6-S7 -139°; C5-C6-C8-F9 38° | 1.76 |

CC(=O)NCC(=S)CN

| conformer | shape | ΔE (kcal/mol) |
| --- | --- | --- |
| 1 | C1-C2-N4-C5 -179°; C2-N4-C5-C6 -97°; N4-C5-C6-S7 -125°; C5-C6-C8-N9 63°; C6-C8-N9-H18 53°; hydrogen bond N9-H···O3 2.18 Å | 0.00 |
| 2 | C1-C2-N4-C5 -177°; C2-N4-C5-C6 92°; N4-C5-C6-S7 101°; C5-C6-C8-N9 -49°; C6-C8-N9-H18 88°; hydrogen bond N9-H···O3 2.15 Å | 0.64 |
| 3 | C1-C2-N4-C5 175°; C2-N4-C5-C6 -128°; N4-C5-C6-S7 -155°; C5-C6-C8-N9 -78°; C6-C8-N9-H18 174°; hydrogen bond N4-H···N9 2.24 Å | 1.36 |
| 4 | C1-C2-N4-C5 -176°; C2-N4-C5-C6 85°; N4-C5-C6-S7 -165°; C5-C6-C8-N9 57°; C6-C8-N9-H18 71° | 1.56 |
| 5 | C1-C2-N4-C5 177°; C2-N4-C5-C6 65°; N4-C5-C6-S7 -165°; C5-C6-C8-N9 -114°; C6-C8-N9-H18 56°; hydrogen bond N9-H···O3 2.25 Å | 2.64 |

CC(=O)NCC(=S)NC(C)=O

| conformer | shape | ΔE (kcal/mol) |
| --- | --- | --- |
| 1 | C1-C2-N4-C5 177°; C2-N4-C5-C6 87°; N4-C5-C6-S7 112°; C5-C6-N8-C9 177°; C6-N8-C9-C10 2°; hydrogen bond N8-H···O3 1.97 Å | 0.00 |
| 2 | C1-C2-N4-C5 -178°; C2-N4-C5-C6 -86°; N4-C5-C6-S7 -112°; C5-C6-N8-C9 -178°; C6-N8-C9-C10 -2°; hydrogen bond N8-H···O3 1.96 Å | 0.03 |
| 3 | C1-C2-N4-C5 166°; C2-N4-C5-C6 -87°; N4-C5-C6-S7 -6°; C5-C6-N8-C9 2°; C6-N8-C9-C10 -178° | 0.84 |
| 4 | C1-C2-N4-C5 179°; C2-N4-C5-C6 -175°; N4-C5-C6-S7 0°; C5-C6-N8-C9 1°; C6-N8-C9-C10 -180° | 0.94 |
| 5 | C1-C2-N4-C5 176°; C2-N4-C5-C6 84°; N4-C5-C6-S7 112°; C5-C6-N8-C9 177°; C6-N8-C9-C10 -179°; hydrogen bond N8-H···O3 1.91 Å | 1.49 |

CC(=O)NCC(=S)c1ccc(C#N)cc1

| conformer | shape | ΔE (kcal/mol) |
| --- | --- | --- |
| 1 | C1-C2-N4-C5 -178°; C2-N4-C5-C6 -121°; N4-C5-C6-S7 -120°; C5-C6-C8-C9 -161° | 0.00 |
| 2 | C1-C2-N4-C5 -176°; C2-N4-C5-C6 -122°; N4-C5-C6-S7 -121°; C5-C6-C8-C9 20° | 0.02 |
| 3 | C1-C2-N4-C5 175°; C2-N4-C5-C6 -96°; N4-C5-C6-S7 -62°; C5-C6-C8-C9 -30° | 0.62 |

CC(=O)NCC(O)=S

| conformer | shape | ΔE (kcal/mol) |
| --- | --- | --- |
| 1 | C1-C2-N4-C5 -174°; C2-N4-C5-C6 -77°; N4-C5-C6-O7 62°; C5-C6-O7-H15 -3°; hydrogen bond O7-H···O3 1.72 Å | 0.00 |
| 2 | C1-C2-N4-C5 175°; C2-N4-C5-C6 77°; N4-C5-C6-O7 -62°; C5-C6-O7-H15 3°; hydrogen bond O7-H···O3 1.72 Å | 0.04 |
| 3 | C1-C2-N4-C5 -179°; C2-N4-C5-C6 -178°; N4-C5-C6-O7 179°; C5-C6-O7-H15 -180° | 0.19 |
| 4 | C1-C2-N4-C5 -168°; C2-N4-C5-C6 92°; N4-C5-C6-O7 -178°; C5-C6-O7-H15 -180° | 0.43 |
| 5 | C1-C2-N4-C5 173°; C2-N4-C5-C6 -72°; N4-C5-C6-O7 -17°; C5-C6-O7-H15 -180° | 2.40 |